Reaction energies (computed, isolated molecules, 298.15 K, ±3 kJ/mol):

reaction: type; ΔH (kJ/mol)
- CC(=O)NCNc1cccc(CN)c1 + ClCl -> NCc1cccc(NCNC(=O)CCl)c1 + Cl: chlorination of a saturated carbon; -112
- CC(=O)NCNc1cccc(CO)c1 + ClCl -> CC(=O)NC(Cl)Nc1cccc(CO)c1 + Cl: chlorination of a saturated carbon; -120
- CC(=O)NCNc1cccc(Cl)c1 + C -> CC + O=CNCNc1cccc(Cl)c1: exchange of groups with methane; 39
- CC(=O)NCNc1cccc(F)c1 + ClCl -> CC(=O)NC(Cl)Nc1cccc(F)c1 + Cl: chlorination of a saturated carbon; -125
- CC(=O)NCNc1cccc(N(C)C)c1 + O -> CC(=O)O + CN(C)c1cccc(NCN)c1: hydrolysis of the C(=O)-N bond; 26
- CC(=O)NCNc1cccc(N)c1 + ClCl -> Nc1cccc(NCNC(=O)CCl)c1 + Cl: chlorination of a saturated carbon; -112
- CC(=O)NCNc1cccc(S(C)(=O)=O)c1 + O[N+](=O)[O-] -> CC(=O)NCNc1cc(S(C)(=O)=O)ccc1[N+](=O)[O-] + O: nitration of the aromatic ring with nitric acid; -123
- CC(=O)NCNc1cccc(S)c1 + O -> CC(=O)O + NCNc1cccc(S)c1: hydrolysis of the C(=O)-N bond; 26